Computed proton affinities (gas phase, 298.15 K, from a machine-learned potential, ±2 kJ/mol)

CNc1ccccc1O:

ion formed	atom	proton affinity (kJ/mol)
C[NH2+]c1ccccc1O	N	931

NCCOC(=O)C(O)[N+](=O)[O-]:

ion formed	atom	proton affinity (kJ/mol)
[NH3+]CCOC(=O)C(O)[N+](=O)[O-]	N	911

C=CC1CN(C(C)=O)CCO1:

ion formed	atom	proton affinity (kJ/mol)
C=CC1CN(C(C)=[OH+])CCO1	O	910
C=CC1CN(C(C)=O)CC[OH+]1	O	817

CSCC=Cc1cccc(F)c1:

ion formed	atom	proton affinity (kJ/mol)
C[SH+]CC=Cc1cccc(F)c1	S	846

NCC(=O)C=C(O)Cc1ccccc1:

ion formed	atom	proton affinity (kJ/mol)
[NH3+]CC(=O)C=C(O)Cc1ccccc1	N	935
NCC(=[OH+])C=C(O)Cc1ccccc1	O	922

NCc1nc(C(N)=O)c[nH]1:

ion formed	atom	proton affinity (kJ/mol)
NCc1[nH]cc(C(N)=O)[nH+]1	N	956
NCc1nc(C(N)=[OH+])c[nH]1	O	934
NC(=O)c1c[nH]c(C[NH3+])n1	N	897

[N-]=[N+]=NC(=O)Cc1ccc(Cl)cc1:

ion formed	atom	proton affinity (kJ/mol)
[N-]=[N+]=NC(=[OH+])Cc1ccc(Cl)cc1	O	832